# Geometry (calculated, isolated molecules, Å, at the energy minimum)

52
C16H28ClN5OS
H 0.525 0.679 -2.245
H 1.659 1.534 -1.189
C 0.823 -2.540 1.444
N -0.206 3.284 -0.143
H 1.115 4.430 0.785
H -0.083 -3.701 4.577
H 3.229 -2.426 -0.750
H 1.112 -2.469 4.176
N -0.926 -0.820 1.876
Cl -0.429 5.065 -2.552
H 1.206 2.069 -3.888
H -2.162 3.168 -2.144
H -3.156 0.993 -2.586
C 0.170 -2.919 3.860
S -1.386 0.896 -4.187
H 1.460 2.833 0.925
C -1.077 -4.035 1.997
H 1.024 3.708 -4.488
H -0.046 1.093 2.305
C 0.298 -3.544 2.467
C -2.071 1.040 -2.505
C -0.575 0.267 2.795
O 0.109 0.558 -0.220
H -0.614 -2.167 3.887
H -1.459 -4.773 2.704
C -0.773 2.551 -4.572
H -1.585 -0.456 1.199
H 1.355 -5.242 1.608
H 2.229 -4.447 2.908
H -0.999 -4.512 1.019
H -0.618 2.503 -5.649
H -2.211 2.160 -0.730
C 0.538 2.932 -3.894
N 1.802 -0.954 -0.600
H -1.742 0.143 -1.981
C 1.238 -4.744 2.567
H -1.486 0.653 3.248
C 0.745 -0.583 0.096
C -0.231 2.568 -1.426
H 0.062 -0.121 3.586
H -1.544 3.300 -4.397
C -1.716 2.281 -1.697
C 0.205 -1.321 1.166
C 0.421 3.481 -2.479
C 0.609 1.292 -1.350
H -0.681 2.702 0.537
H -1.785 -3.212 1.936
H 0.819 -5.451 3.284
N 1.918 -2.913 0.747
C 2.346 -2.111 -0.210
H 1.411 3.729 -2.105
N 1.128 3.551 0.290

Structure: CNc1c(OC[C@]2(NN)CCSCC[C@H]2Cl)ncnc1C(C)(C)C

52
C16H28ClN5OS
C 0.713 -3.088 -1.556
H -2.853 -2.441 4.599
N 1.263 -2.483 -2.592
H 1.098 1.256 -0.488
H -0.486 2.656 -1.481
C 2.053 -0.480 -3.749
H -1.470 -1.969 1.375
S -2.682 3.039 2.518
N -2.300 -2.282 3.769
H -0.603 -1.399 4.425
H -1.731 -3.106 3.613
C -0.915 3.129 2.862
C -0.676 -1.303 1.709
C -3.100 1.388 3.125
N 0.787 1.000 -1.417
H 0.146 -1.906 2.093
H 1.582 -2.035 -5.196
C 1.173 0.562 -4.446
C -2.533 0.241 2.291
H -2.418 0.568 1.258
C -0.545 1.579 -1.630
C -1.216 -0.364 2.786
N 0.211 -2.515 -0.458
H -3.241 -0.589 2.294
H -0.599 4.052 2.374
H -0.323 1.742 1.311
C 0.790 -0.423 -1.504
O -0.207 -0.520 0.608
H 0.215 0.131 -4.741
H 3.080 0.973 -2.499
H -0.755 3.257 3.934
C -0.074 1.965 2.346
H 1.678 0.903 -5.351
C 0.257 -1.197 -0.456
H 2.991 -1.037 -5.591
H -0.519 1.028 4.224
N -1.491 -1.128 4.015
H 0.971 2.274 2.377
H 3.868 0.646 -4.050
H -4.188 1.374 3.077
C -0.216 0.719 3.224
H 3.097 -2.295 -4.348
H -2.831 1.288 4.178
H -1.307 1.172 -0.959
C 1.326 -1.135 -2.577
H 0.668 -4.168 -1.591
Cl 1.412 -0.023 3.503
C 2.454 -1.533 -4.781
H 3.979 -0.537 -2.744
H -0.855 1.394 -2.656
H 0.998 1.423 -3.808
C 3.324 0.195 -3.218

Structure: CNc1c(OC[C@]2(NN)CCSCC[C@@H]2Cl)ncnc1C(C)(C)C